## Calculated bond dissociation enthalpies (isolated molecules, 298.15 K, ±0.02 eV)

### CP(C)N1CCCCC1

| bond | radicals formed | bond dissociation enthalpy (eV) |
| --- | --- | --- |
| C-P | [CH3] + C[P]N1CCCCC1 | 3.057 |
| N-P | C[P]C + C1CC[N]CC1 | 3.178 |
| C-H | CP(C)N1[CH]CCCC1 + [H] | 3.987 |
| C-H | [CH2]P(C)N1CCCCC1 + [H] | 4.216 |
| C-H | CP(C)N1CC[CH]CC1 + [H] | 4.300 |
| C-H | CP(C)N1C[CH]CCC1 + [H] | 4.358 |

### CS(=O)(=O)CC(=O)CC(O)c1ccc(Cl)cc1

| bond | radicals formed | bond dissociation enthalpy (eV) |
| --- | --- | --- |
| C-S | C[S](=O)=O + [CH2]C(=O)CC(O)c1ccc(Cl)cc1 | 2.821 |
| C-C | [CH2]C(=O)CS(C)(=O)=O + O[CH]c1ccc(Cl)cc1 | 3.078 |
| C-S | [CH3] + O=C(CC(O)c1ccc(Cl)cc1)C[S](=O)=O | 3.226 |
| C-H | CS(=O)(=O)CC(=O)C[C](O)c1ccc(Cl)cc1 + [H] | 3.617 |
| C-O | CS(=O)(=O)CC(=O)C[CH]c1ccc(Cl)cc1 + [OH] | 3.645 |
| C-C | [CH2]S(C)(=O)=O + O=[C]CC(O)c1ccc(Cl)cc1 | 3.778 |
| C-C | CS(=O)(=O)C[C]=O + [CH2]C(O)c1ccc(Cl)cc1 | 3.930 |
| C-H | CS(=O)(=O)CC(=O)[CH]C(O)c1ccc(Cl)cc1 + [H] | 4.054 |
| C-Cl | CS(=O)(=O)CC(=O)CC(O)c1cc[c]cc1 + [Cl] | 4.217 |
| C-C | CS(=O)(=O)CC(=O)C[CH]O + Clc1cc[c]cc1 | 4.340 |
| C-H | CS(=O)(=O)[CH]C(=O)CC(O)c1ccc(Cl)cc1 + [H] | 4.341 |
| C-H | [CH2]S(=O)(=O)CC(=O)CC(O)c1ccc(Cl)cc1 + [H] | 4.542 |
| O-H | CS(=O)(=O)CC(=O)CC([O])c1ccc(Cl)cc1 + [H] | 4.654 |
| C-H | CS(=O)(=O)CC(=O)CC(O)c1[c]cc(Cl)cc1 + [H] | 4.889 |
| C-H | CS(=O)(=O)CC(=O)CC(O)c1c[c]c(Cl)cc1 + [H] | 4.957 |

### Oc1ccncc1C1CC1

| bond | radicals formed | bond dissociation enthalpy (eV) |
| --- | --- | --- |
| O-H | [O]c1ccncc1C1CC1 + [H] | 3.969 |
| C-H | Oc1ccncc1[C]1CC1 + [H] | 4.230 |
| C-H | Oc1ccn[c]c1C1CC1 + [H] | 4.646 |
| C-H | Oc1c[c]ncc1C1CC1 + [H] | 4.667 |
| C-H | Oc1ccncc1C1[CH]C1 + [H] | 4.739 |
| C-O | [OH] + [c]1ccncc1C1CC1 | 4.895 |
| C-C | Oc1[c]cncc1 + [CH]1CC1 | 4.981 |
| C-H | Oc1[c]cncc1C1CC1 + [H] | 4.992 |